Computed bond dissociation enthalpy by substituent (isolated molecules, 298.15 K, from a machine-learned potential, ±0.6 kcal/mol)

| substituent | molecule | product | bond dissociation enthalpy (kcal/mol) |
| --- | --- | --- | --- |
| oxiranyl | c1ccc(-c2cccc(CC3CO3)c2)cc1 | [c]1c(CC2CO2)cccc1-c1ccccc1 + [H] | 112.9 |
| carboxymethyl | O=C(O)CCc1cccc(-c2ccccc2)c1 | O=C(O)CCc1[c]c(-c2ccccc2)ccc1 + [H] | 112.5 |
| chloro | ClCc1cccc(-c2ccccc2)c1 | ClCc1[c]c(-c2ccccc2)ccc1 + [H] | 113.0 |
| methyl | CCc1cccc(-c2ccccc2)c1 | CCc1[c]c(-c2ccccc2)ccc1 + [H] | 112.4 |
| cyanomethyl | N#CCCc1cccc(-c2ccccc2)c1 | N#CCCc1[c]c(-c2ccccc2)ccc1 + [H] | 112.8 |
| H | Cc1cccc(-c2ccccc2)c1 | Cc1[c]c(-c2ccccc2)ccc1 + [H] | 112.4 |
| fluoromethyl | FCCc1cccc(-c2ccccc2)c1 | FCCc1[c]c(-c2ccccc2)ccc1 + [H] | 112.6 |
| hydroxymethyl | OCCc1cccc(-c2ccccc2)c1 | OCCc1[c]c(-c2ccccc2)ccc1 + [H] | 112.5 |

| substituent | molecule | product | bond dissociation enthalpy (kcal/mol) |
| --- | --- | --- | --- |
| methylsulfinyl | CCc1cccc(S(C)=O)c1 | CCc1c[c]cc(S(C)=O)c1 + [H] | 112.7 |
| mercapto | CCc1cccc(S)c1 | CCc1c[c]cc(S)c1 + [H] | 112.4 |
| ethynyl | C#Cc1cccc(CC)c1 | C#Cc1c[c]cc(CC)c1 + [H] | 112.7 |
| acetoxy | CCc1cccc(OC(C)=O)c1 | CCc1c[c]cc(OC(C)=O)c1 + [H] | 112.8 |
| methoxy | CCc1cccc(OC)c1 | CCc1c[c]cc(OC)c1 + [H] | 112.2 |
| nitro | CCc1cccc([N+](=O)[O-])c1 | CCc1c[c]cc([N+](=O)[O-])c1 + [H] | 113.3 |
| 4-nitrophenyl | CCc1cccc(-c2ccc([N+](=O)[O-])cc2)c1 | CCc1c[c]cc(-c2ccc([N+](=O)[O-])cc2)c1 + [H] | 112.7 |
| H | CCc1ccccc1 | CCc1c[c]ccc1 + [H] | 112.4 |

| substituent | molecule | product | bond dissociation enthalpy (kcal/mol) |
| --- | --- | --- | --- |
| phenyl | CC(=O)Oc1nc(-c2ccccc2)cs1 | CC(=O)Oc1nc(-c2ccccc2)[c]s1 + [H] | 117.8 |
| acetamido | CC(=O)Nc1csc(OC(C)=O)n1 | CC(=O)Nc1[c]sc(OC(C)=O)n1 + [H] | 119.5 |
| ethyl | CCc1csc(OC(C)=O)n1 | CCc1[c]sc(OC(C)=O)n1 + [H] | 118.3 |
| aminomethyl | CC(=O)Oc1nc(CN)cs1 | CC(=O)Oc1nc(CN)[c]s1 + [H] | 118.4 |
| methylthio | CSc1csc(OC(C)=O)n1 | CSc1[c]sc(OC(C)=O)n1 + [H] | 119.1 |
| cyclopropyl | CC(=O)Oc1nc(C2CC2)cs1 | CC(=O)Oc1nc(C2CC2)[c]s1 + [H] | 118.6 |
| methyl | CC(=O)Oc1nc(C)cs1 | CC(=O)Oc1nc(C)[c]s1 + [H] | 118.3 |
| cyano | CC(=O)Oc1nc(C#N)cs1 | CC(=O)Oc1nc(C#N)[c]s1 + [H] | 119.7 |